# Electron affinities of radicals (calculated, isolated molecules, 298.15 K, from a machine-learned potential, ±0.02 eV)

radical	anion	electron affinity (eV)
NC(=O)[CH]Nc1cccc(F)c1	NC(=O)[CH-]Nc1cccc(F)c1	1.454
C#CCC([NH])OC	C#CCC([NH-])OC	1.487
[NH]CC(Cl)Cl	[NH-]CC(Cl)Cl	1.535
C=C[C](C=O)CC	C=C[C-](C=O)CC	1.851
NC(=O)C[N]c1cccc(F)c1	NC(=O)C[N-]c1cccc(F)c1	2.260
CP(C)C(CC=O)CC[O]	CP(C)C(CC=O)CC[O-]	2.342
CCC(=O)C=CC[O]	CCC(=O)C=CC[O-]	2.383
CP(C)C([CH]C=O)CCO	CP(C)C([CH-]C=O)CCO	2.475
C1=N[N]C(CCCN2CCC3CCCCC3C2)=N1	c1n[n-]c(CCCN2CCC3CCCCC3C2)n1	3.074
[C]#CCC(N)OC	[C-]#CCC(N)OC	3.118
CCC[N]S(=O)(=O)c1cccc(F)c1	CCC[N-]S(=O)(=O)c1cccc(F)c1	3.245
[NH]C(=O)CNc1cccc(F)c1	[NH-]C(=O)CNc1cccc(F)c1	3.527